Conformers of CC(=O)c1c[nH]c(=O)nc1N, computed (isolated molecules, atoms numbered as in the SMILES, hydrogens last, ±0.4 kJ/mol)

| conformer | shape | energy above the lowest (kJ/mol) |
| --- | --- | --- |
| 1 | C1-C2-C4-C5 0°; N9-C10-N11-H17 0°; hydrogen bond N11-H···O3 1.91 Å | 0.00 |
| 2 | C1-C2-C4-C5 -172°; N9-C10-N11-H17 -163° | 28.07 |